**Computed geometry and vibrations of O=C(O)[C@@H]1CC[C@@H]2[C@H](CC1)[C@@H](NS(=O)(=O)c1ccon1)C[C@H]2O, C14H20N2O6S (gas phase, Å, at the energy minimum)**

Vibrational wavenumbers, cm⁻¹: 14, 25, 33, 48, 56, 82, 97, 123, 148, 152, 172, 203, 217, 224, 236, 257, 296, 311, 331, 344, 361, 375, 394, 432, 443, 473, 496, 503, 535, 548, 573, 605, 606, 630, 658, 662, 701, 714, 734, 762, 784, 795, 852, 856, 874, 894, 900, 916, 917, 935, 947, 965, 982, 987, 1003, 1024, 1039, 1052, 1057, 1066, 1074, 1082, 1096, 1124, 1148, 1150, 1163, 1167, 1183, 1207, 1214, 1219, 1242, 1257, 1264, 1276, 1288, 1294, 1297, 1322, 1343, 1349, 1354, 1362, 1369, 1383, 1384, 1391, 1400, 1404, 1410, 1423, 1433, 1435, 1453, 1472, 1487, 1487, 1490, 1502, 1506, 1585, 1813, 3015, 3022, 3025, 3033, 3038, 3042, 3050, 3052, 3060, 3068, 3076, 3086, 3089, 3117, 3128, 3276, 3300, 3540, 3727, 3769
Zero-point energy: 922.5 kJ/mol
Entropy at 298.15 K (vibrations below 60 cm^-1 counted as 60): 623.8 J/(mol K)
Rotational constants (GHz): 0.653, 0.106, 0.097

43
O=C(O)[C@@H]1CC[C@@H]2[C@H](CC1)[C@@H](NS(=O)(=O)c1ccon1)C[C@H]2O
O -0.905 4.532 -1.078
C -0.531 -1.178 -0.431
H 0.461 0.313 -1.664
H -1.203 1.893 -1.138
H 2.736 -2.996 0.242
C 3.052 -3.916 -1.625
N -0.477 2.188 -0.496
C -1.626 -0.518 0.413
H 2.143 -0.693 0.655
H -0.272 -0.121 2.023
H 0.975 1.545 0.809
H -0.920 -3.046 0.497
C -2.546 4.786 1.867
C 1.989 -0.423 -0.394
H 4.784 -4.521 -1.970
H 2.102 -1.444 -2.295
O 4.375 -3.907 -1.348
H 0.778 -4.379 -0.329
H -4.514 4.814 2.922
C -0.852 0.449 1.294
H 0.409 -3.358 -1.693
H -1.478 1.151 1.840
O -2.488 0.178 -0.486
H -2.961 0.860 0.008
O 0.392 3.956 0.968
C 0.529 -0.050 -0.637
C 0.826 -3.348 -0.684
H 0.493 -2.261 1.157
C 0.114 1.107 0.310
H 2.577 0.481 -0.562
O 2.583 -4.610 -2.489
H -2.200 -1.252 0.984
C -3.780 4.395 2.258
C 2.292 -2.945 -0.756
H -0.974 -1.447 -1.391
S -0.652 3.685 0.037
C -2.157 3.750 0.979
H 3.613 -1.393 -1.404
N -3.078 2.829 0.857
C 2.537 -1.529 -1.295
O -4.122 3.234 1.675
H -1.987 5.657 2.149
C -0.035 -2.469 0.221